Calculated positions (Å) and forces (kcal/mol/Å, ±0.2), distorted molecules. Atoms in the order of the SMILES, hydrogens last

**N#Cc1ccc([C@H]2C(=O)NC(=O)[C@H]2CCl)cc1**

Energy above the relaxed shape: 14.1 kcal/mol

atom x y z Fx Fy Fz
N1 -0.579 -4.040 3.681 -54.6 -267.6 193.6
C2 -0.406 -3.189 3.065 54.3 265.9 -192.3
C3 -0.173 -2.044 2.233 0.5 2.1 -1.7
C4 0.428 -2.204 0.984 -0.5 -0.3 1.0
C5 0.649 -1.096 0.181 -0.1 0.8 0.5
C6 0.274 0.180 0.608 0.1 -0.8 -0.4
C7 0.472 1.392 -0.273 0.2 0.1 -0.2
C8 1.865 1.356 -0.900 -0.3 -0.2 -0.4
O9 2.919 1.531 -0.352 0.3 0.1 0.2
N10 1.704 1.029 -2.239 -0.5 0.2 0.1
C11 0.387 0.953 -2.656 0.9 0.2 1.2
O12 0.014 0.592 -3.740 -0.4 -0.3 -1.0
C13 -0.468 1.453 -1.499 -0.4 0.4 0.1
C14 -1.792 0.730 -1.419 -0.3 -0.5 -0.5
Cl15 -2.868 1.548 -0.254 0.0 0.1 0.0
C16 -0.322 0.326 1.859 -0.1 1.4 0.1
C17 -0.546 -0.774 2.672 0.4 -1.7 -0.5
H18 0.720 -3.190 0.651 0.0 0.2 0.0
H19 1.125 -1.234 -0.782 0.0 0.0 -0.2
H20 0.392 2.287 0.339 -0.1 0.1 0.1
H21 2.484 0.863 -2.856 0.1 0.0 -0.1
H22 -0.672 2.503 -1.726 0.2 -0.1 0.0
H23 -1.679 -0.296 -1.082 0.0 0.1 0.0
H24 -2.284 0.743 -2.386 0.3 0.1 0.4
H25 -0.619 1.310 2.196 0.2 -0.6 -0.3
H26 -1.008 -0.657 3.640 -0.2 0.2 0.3

Bond to hydrogen, length, relaxed length, force on H away from its neighbour:
C4–H18 1.081 1.081 -0.2
C5–H19 1.083 1.083 0.2
C7–H20 1.087 1.087 0.1
N10–H21 1.008 1.008 0.1
C13–H22 1.093 1.093 -0.1
C14–H23 1.086 1.086 -0.1
C14–H24 1.085 1.085 -0.5
C16–H25 1.082 1.082 -0.7
C17–H26 1.079 1.079 0.4

**S[C@@H]1[C@@H]2C=C[C@H]12**

Energy above the relaxed shape: 67.7 kcal/mol

atom x y z Fx Fy Fz
S1 -1.131 -0.801 1.835 -13.1 -49.2 57.7
C2 0.202 -0.885 0.764 -51.0 -0.9 25.4
C3 0.959 0.203 0.360 -5.6 139.2 -67.3
C4 0.032 1.350 -0.318 -22.3 -32.3 2.0
C5 -0.549 0.406 -1.099 -126.9 87.7 -66.2
C6 0.272 -0.616 -0.672 76.8 -168.9 -51.4
H7 -1.768 0.126 1.285 -31.1 49.2 -29.5
H8 0.791 -1.589 1.158 51.0 -73.8 19.8
H9 1.935 0.508 0.267 56.6 -10.2 15.4
H10 -0.290 2.352 -0.133 4.2 10.2 12.4
H11 -1.808 0.423 -1.778 98.4 -2.4 46.6
H12 0.860 -1.449 -1.332 -37.0 51.4 35.1

Bond to hydrogen, length, relaxed length, force on H away from its neighbour:
S1–H7 1.252 1.338 65.2
C2–H8 0.999 1.085 89.9
C3–H9 1.027 1.079 49.4
C4–H10 1.069 1.079 10.4
C5–H11 1.431 1.079 -108.7
C6–H12 1.215 1.079 -72.2